**Calculated reaction enthalpies from bond strengths (isolated molecules, 298.15 K, bond dissociation enthalpies in kcal/mol, ±0.5 kcal/mol)**

C#CCC(C(=O)O)C(=O)O + hydrogen peroxide, OO → C#CCC(O)C(=O)O + O=C(O)O: ΔH -68.4 kcal/mol
  broken: C-C in C#CCC(C(=O)O)C(=O)O 83.1, O-O in hydrogen peroxide, OO 50.1
  formed: C-O in C#CCC(O)C(=O)O 90.4, C-O in O=C(O)O 111.2

CN(C)C(C(=O)O)C(=O)O + hydrogen sulfide, S → O=C(O)S + CN(C)CC(=O)O: ΔH 3.6 kcal/mol
  broken: C-C in CN(C)C(C(=O)O)C(=O)O 72.5, S-H in hydrogen sulfide, S 90.9
  formed: C-S in O=C(O)S 78.1, C-H in CN(C)CC(=O)O 81.7

COC(=O)C(C(=O)O)C(=O)O + ammonia, N → NC(=O)C(C(=O)O)C(=O)O + methanol, CO: ΔH -3.5 kcal/mol
  broken: C-O in COC(=O)C(C(=O)O)C(=O)O 103.3, N-H in ammonia, N 107.2
  formed: C-N in NC(=O)C(C(=O)O)C(=O)O 109.3, O-H in methanol, CO 104.7